Conformers, calculated (gas phase, atoms numbered as in the SMILES, hydrogens last, from a machine-learned potential, ±0.4 kJ/mol)

**C/C=C\C[Si@@](C)(CCCN)c1cccc(Br)c1**

conformer: shape | ΔE (kJ/mol)
1: C2-C3-C4-Si5 105°; C3-C4-Si5-C6 176°; C4-Si5-C7-C8 65°; Si5-C7-C8-C9 153°; C7-C8-C9-N10 -66° | 0.0
2: C2-C3-C4-Si5 -95°; C3-C4-Si5-C6 -58°; C4-Si5-C7-C8 -180°; Si5-C7-C8-C9 -177°; C7-C8-C9-N10 -62° | 1.1
3: C2-C3-C4-Si5 94°; C3-C4-Si5-C6 -63°; C4-Si5-C7-C8 -173°; Si5-C7-C8-C9 -172°; C7-C8-C9-N10 63° | 1.3
4: C2-C3-C4-Si5 98°; C3-C4-Si5-C6 176°; C4-Si5-C7-C8 -160°; Si5-C7-C8-C9 -62°; C7-C8-C9-N10 -61° | 1.5
5: C2-C3-C4-Si5 97°; C3-C4-Si5-C6 175°; C4-Si5-C7-C8 -165°; Si5-C7-C8-C9 -64°; C7-C8-C9-N10 -174° | 3.2

**C/C=C/N1CC1**

conformer: shape; ΔE (kJ/mol)
1: C2-C3-N4-C5 -41°; 0.0
2: C2-C3-N4-C5 -147°; 6.1

**C/C=C\N1CC1**

1: C2-C3-N4-C5 147°; 0.0
2: C2-C3-N4-C5 35°; 27.6

**C/C=C/N1CCC[C@@H](NO)CC1**

conformer: shape | ΔE (kJ/mol)
1: C2-C3-N4-C5 -156°; C7-C8-N9-O10 -165°; C8-N9-O10-H26 -129° | 0.0
2: C2-C3-N4-C5 -155°; C7-C8-N9-O10 -55°; C8-N9-O10-H26 -124° | 2.9
3: C2-C3-N4-C5 -155°; C7-C8-N9-O10 74°; C8-N9-O10-H26 -125° | 4.9
4: C2-C3-N4-C5 -155°; C7-C8-N9-O10 -55°; C8-N9-O10-H26 -124° | 5.1
5: C2-C3-N4-C5 -3°; C7-C8-N9-O10 74°; C8-N9-O10-H26 -125° | 8.5

**C/C=C/c1c(C#N)cnc(C(F)(F)F)c1Oc1nnno1**

1: C2-C3-C4-C5 145°; N9-C10-C11-F12 4°; C10-C15-O16-C17 107°; C15-O16-C17-N18 -6° | 0.0
2: C2-C3-C4-C5 37°; N9-C10-C11-F12 -128°; C10-C15-O16-C17 -103°; C15-O16-C17-N18 1° | 0.4
3: C2-C3-C4-C5 149°; N9-C10-C11-F12 -118°; C10-C15-O16-C17 114°; C15-O16-C17-N18 163° | 5.4
4: C2-C3-C4-C5 -38°; N9-C10-C11-F12 125°; C10-C15-O16-C17 109°; C15-O16-C17-N18 166° | 7.4

**C/C=C\c1c(O)cnc(C(N)=O)c1C#N**

1: C2-C3-C4-C5 -59°; C4-C5-O6-H21 -3°; N8-C9-C10-N11 2°; C9-C10-N11-H23 -178° | 0.0
2: C2-C3-C4-C5 94°; C4-C5-O6-H21 -5°; N8-C9-C10-N11 1°; C9-C10-N11-H23 -179° | 4.9
3: C2-C3-C4-C5 128°; C4-C5-O6-H21 179°; N8-C9-C10-N11 7°; C9-C10-N11-H23 -175° | 11.3